Bond dissociation enthalpies (calculated, isolated molecules, 298.15 K, some bonds left out, ±0.5 kcal/mol)

**C=CCCC(O)(F)C#N**

| bond | radicals formed | bond dissociation enthalpy (kcal/mol) |
| --- | --- | --- |
| C-C | [CH2]C=C + [CH2]C(O)(F)C#N | 78.2 |
| C-H | C=C[CH]CC(O)(F)C#N + [H] | 85.8 |
| C-C | [CH2]CC=C + N#C[C](O)F | 89.2 |
| C-O | C=CCC[C](F)C#N + [OH] | 94.2 |
| C-C | [CH]=C + [CH2]CC(O)(F)C#N | 100.7 |
| C-H | C=CC[CH]C(O)(F)C#N + [H] | 101.6 |
| C-F | C=CCC[C](O)C#N + [F] | 105.1 |
| C-H | C=[C]CCC(O)(F)C#N + [H] | 108.3 |
| O-H | C=CCCC([O])(F)C#N + [H] | 109.8 |
| C-H | [CH]=CCCC(O)(F)C#N + [H] | 111.7 |
| C-C | C=CCC[C](O)F + [C]#N | 112.5 |

**OCC(Br)B(O)O**

| bond | radicals formed | bond dissociation enthalpy (kcal/mol) |
| --- | --- | --- |
| C-Br | OC[CH]B(O)O + [Br] | 66.4 |
| C-C | [CH2]O + OB(O)[CH]Br | 82.4 |
| C-H | OC[C](Br)B(O)O + [H] | 94.0 |
| C-O | [OH] + [CH2]C(Br)B(O)O | 94.9 |
| C-B | OC[CH]Br + O[B]O | 105.7 |
| O-H | [O]CC(Br)B(O)O + [H] | 108.3 |
| O-H | [O]B(O)C(Br)CO + [H] | 116.5 |
| B-O | O[B]C(Br)CO + [OH] | 152.4 |

**Cc1ccc(C(CO)CC(=O)O)cc1**

| bond | radicals formed | bond dissociation enthalpy (kcal/mol) |
| --- | --- | --- |
| C-C | Cc1ccc([CH]CC(=O)O)cc1 + [CH2]O | 75.2 |
| C-C | Cc1ccc([CH]CO)cc1 + [CH2]C(=O)O | 75.3 |
| C-H | Cc1ccc([C](CO)CC(=O)O)cc1 + [H] | 87.7 |
| C-H | [CH2]c1ccc(C(CO)CC(=O)O)cc1 + [H] | 89.6 |
| C-C | [CH2]C(CO)c1ccc(C)cc1 + O=[C]O | 93.0 |
| C-H | Cc1ccc(C([CH]O)CC(=O)O)cc1 + [H] | 93.6 |
| C-H | Cc1ccc(C([CH]C(=O)O)CO)cc1 + [H] | 94.4 |
| C-O | [CH2]C(CC(=O)O)c1ccc(C)cc1 + [OH] | 95.5 |
| C-C | Cc1cc[c]cc1 + O=C(O)C[CH]CO | 101.8 |
| C-C | [CH3] + O=C(O)CC(CO)c1cc[c]cc1 | 103.6 |
| O-H | Cc1ccc(C(C[O])CC(=O)O)cc1 + [H] | 105.2 |
| C-O | Cc1ccc(C(CO)C[C]=O)cc1 + [OH] | 109.7 |
| O-H | Cc1ccc(C(CO)CC([O])=O)cc1 + [H] | 109.9 |
| C-H | Cc1c[c]c(C(CO)CC(=O)O)cc1 + [H] | 111.8 |
| C-H | Cc1[c]cc(C(CO)CC(=O)O)cc1 + [H] | 112.5 |

**CN(C)C(=O)CC=O**

| bond | radicals formed | bond dissociation enthalpy (kcal/mol) |
| --- | --- | --- |
| C-C | CN(C)[C]=O + [CH2]C=O | 77.3 |
| C-C | [CH2]C(=O)N(C)C + [CH]=O | 79.8 |
| C-N | [CH3] + C[N]C(=O)CC=O | 89.6 |
| C-H | CN(C)C(=O)C[C]=O + [H] | 89.7 |
| C-H | CN(C)C(=O)[CH]C=O + [H] | 91.3 |
| C-N | C[N]C + O=[C]CC=O | 91.9 |
| C-H | [CH2]N(C)C(=O)CC=O + [H] | 92.7 |

**N#CCNC(=O)OCC1CC1**

| bond | radicals formed | bond dissociation enthalpy (kcal/mol) |
| --- | --- | --- |
| C-H | N#C[CH]NC(=O)OCC1CC1 + [H] | 85.0 |
| C-N | [CH2]C#N + [NH]C(=O)OCC1CC1 | 85.7 |
| C-O | N#CCNC([O])=O + [CH2]C1CC1 | 89.6 |
| C-H | N#CCNC(=O)O[CH]C1CC1 + [H] | 97.3 |
| C-C | [CH2]OC(=O)NCC#N + [CH]1CC1 | 99.8 |
| C-O | N#CCN[C]=O + [O]CC1CC1 | 101.0 |
| C-N | N#CC[NH] + O=[C]OCC1CC1 | 101.4 |
| C-H | N#CCNC(=O)OC[C]1CC1 + [H] | 107.4 |
| C-H | N#CCNC(=O)OCC1[CH]C1 + [H] | 109.1 |
| N-H | N#CC[N]C(=O)OCC1CC1 + [H] | 109.3 |
| C-C | [C]#N + [CH2]NC(=O)OCC1CC1 | 110.6 |

**CSc1cccc(C(C)(C)C)c1**

| bond | radicals formed | bond dissociation enthalpy (kcal/mol) |
| --- | --- | --- |
| C-S | [CH3] + CC(C)(C)c1cccc([S])c1 | 66.0 |
| C-C | CSc1cccc([C](C)C)c1 + [CH3] | 75.9 |
| C-S | C[S] + CC(C)(C)c1c[c]ccc1 | 85.3 |
| C-H | [CH2]Sc1cccc(C(C)(C)C)c1 + [H] | 92.9 |
| C-C | CSc1c[c]ccc1 + C[C](C)C | 97.3 |
| C-H | [CH2]C(C)(C)c1cccc(SC)c1 + [H] | 101.1 |
| C-H | CSc1[c]c(C(C)(C)C)ccc1 + [H] | 109.8 |
| C-H | CSc1c[c]cc(C(C)(C)C)c1 + [H] | 111.2 |
| C-H | CSc1cc[c]c(C(C)(C)C)c1 + [H] | 111.6 |
| C-H | CSc1[c]ccc(C(C)(C)C)c1 + [H] | 111.7 |

**C=CCCC(C=C)COC**

| bond | radicals formed | bond dissociation enthalpy (kcal/mol) |
| --- | --- | --- |
| C-C | C=C[CH]CCC=C + [CH2]OC | 71.4 |
| C-C | [CH2]C=C + [CH2]C(C=C)COC | 74.6 |
| C-C | [CH2]CC=C + C=C[CH]COC | 75.1 |
| C-O | C=CCCC(C=C)C[O] + [CH3] | 82.4 |
| C-H | C=CCC[C](C=C)COC + [H] | 83.6 |
| C-H | C=C[CH]CC(C=C)COC + [H] | 84.6 |
| C-O | [CH2]C(C=C)CCC=C + C[O] | 85.8 |
| C-H | C=CCCC([CH]OC)C=C + [H] | 94.5 |
| C-H | [CH2]OCC(C=C)CCC=C + [H] | 95.7 |
| C-H | C=CC[CH]C(C=C)COC + [H] | 99.4 |
| C-C | C=CCC[CH]COC + [CH]=C | 99.6 |
| C-C | [CH]=C + [CH2]CC(C=C)COC | 100.0 |
| C-H | C=[C]CCC(C=C)COC + [H] | 106.6 |
| C-H | C=[C]C(CCC=C)COC + [H] | 107.9 |
| C-H | [CH]=CCCC(C=C)COC + [H] | 110.5 |
| C-H | [CH]=CC(CCC=C)COC + [H] | 111.3 |

**O=C1CC(C(F)(F)F)C(=O)N1**

| bond | radicals formed | bond dissociation enthalpy (kcal/mol) |
| --- | --- | --- |
| C-C | O=C1[CH]CC(=O)N1 + F[C](F)F | 90.4 |
| C-H | O=C1[CH]C(C(F)(F)F)C(=O)N1 + [H] | 96.7 |
| C-H | O=C1C[C](C(F)(F)F)C(=O)N1 + [H] | 97.1 |
| N-H | O=C1CC(C(F)(F)F)C(=O)[N]1 + [H] | 123.4 |
| C-F | O=C1CC([C](F)F)C(=O)N1 + [F] | 126.5 |